Relaxed molecules, calculated positions (Å). Atoms in no particular order

O1: at (-1.897, 4.536, 2.913)
H2: at (1.288, 1.183, 1.787)
H3: at (0.671, -4.299, -1.778)
N4: at (2.154, -1.761, -0.503)
C5: at (1.342, -3.505, -2.108)
H6: at (1.104, -3.287, -3.149)
C7: at (-1.666, 2.770, 1.451)
C8: at (0.304, 1.425, 1.417)
H9: at (3.097, -2.102, -0.420)
H10: at (-1.959, 0.367, -0.880)
C11: at (1.163, -2.280, -1.263)
H12: at (-3.226, 2.273, 0.080)
H13: at (0.005, 3.102, 2.742)
O14: at (-3.524, 4.129, 1.542)
H15: at (-0.906, -1.594, -1.511)
C16: at (0.067, -1.473, -1.069)
C17: at (-1.523, 0.956, -0.085)
N18: at (1.782, -0.668, 0.175)
C19: at (0.506, -0.480, -0.163)
C20: at (2.716, -4.001, -2.038)
C21: at (-2.242, 2.019, 0.439)
N22: at (3.816, -4.340, -1.937)
N23: at (-2.419, 3.897, 2.011)
C24: at (-0.403, 2.491, 1.951)
C25: at (-0.249, 0.647, 0.395)

Bonds of each atom but hydrogen, with their lengths:
O1: N23 1.222
N4: H9 1.006, C11 1.352, N18 1.339
C5: H3 1.091, H6 1.090, C11 1.499, C20 1.462
C7: C21 1.386, N23 1.467, C24 1.387
C8: H2 1.079, C24 1.386, C25 1.398
C11: N4 1.352, C5 1.499, C16 1.375
O14: N23 1.223
C16: C11 1.375, H15 1.076, C19 1.414
C17: H10 1.081, C21 1.386, C25 1.396
N18: N4 1.339, C19 1.333
C19: C16 1.414, N18 1.333, C25 1.467
C20: C5 1.462, N22 1.155
C21: C7 1.386, H12 1.078, C17 1.386
N22: C20 1.155
N23: O1 1.222, C7 1.467, O14 1.223
C24: C7 1.387, C8 1.386, H13 1.080
C25: C8 1.398, C17 1.396, C19 1.467

Double bond: O1=N23
Triple bond: C20#N22
Aromatic bonds: N4:C11, N4:N18, C7:C21, C7:C24, C8:C24, C8:C25, C11:C16, C16:C19, C17:C21, C17:C25, N18:C19

SMILES: N#CCc1cc(-c2ccc([N+](=O)[O-])cc2)n[nH]1

Atoms in the order of the SMILES: N22, C20, C5, C11, C16, C19, C25, C17, C21, C7, N23, O1, O14, C24, C8, N18, N4

Si1: at (2.069, 1.808, 0.549)
H2: at (3.125, 1.244, 1.409)
Cl3: at (-1.244, -1.681, 2.210)
C4: at (-2.371, -0.036, -0.521)
H5: at (-2.780, -0.412, 0.414)
N6: at (1.127, -0.635, -0.247)
H7: at (-2.550, -0.748, -1.327)
C8: at (1.638, 0.594, -0.826)
H9: at (0.873, 2.086, 1.365)
H10: at (2.551, 0.358, -1.372)
H11: at (-2.846, 0.908, -0.769)
H12: at (0.934, 1.069, -1.514)
H13: at (0.163, -2.703, 0.621)
C14: at (-0.125, -0.744, -0.076)
H15: at (2.558, 3.066, -0.052)
C16: at (-0.653, -1.998, 0.547)
O17: at (-0.981, 0.256, -0.403)
H18: at (-1.484, -2.431, -0.001)

Bonds of each atom but hydrogen, with their lengths:
Si1: H2 1.474, C8 1.884, H9 1.474, H15 1.477
Cl3: C16 1.793
C4: H5 1.088, H7 1.090, H11 1.085, O17 1.425
N6: C8 1.451, C14 1.268
C8: Si1 1.884, N6 1.451, H10 1.090, H12 1.093
C14: N6 1.268, C16 1.496, O17 1.356
C16: Cl3 1.793, H13 1.081, C14 1.496, H18 1.086
O17: C4 1.425, C14 1.356

Double bond: N6=C14

C14=N6 Z: O17 and C8 on the same side

SMILES: CO/C(CCl)=N\C[SiH3]

Atoms in the order of the SMILES: C4, O17, C14, C16, Cl3, N6, C8, Si1